Acidities (calculated, isolated molecules, 298.15 K, machine-learned potential, ±2 kJ/mol)

COCC(=O)NCO:

ion formed       atom  deprotonation enthalpy (kJ/mol)
COCC(=O)[N-]CO   N     1475
COCC(=O)NC[O-]   O     1522
CO[CH-]C(=O)NCO  C     1543

CC(=O)Oc1nc2ccc(C(C)C)cc2[nH]1:

ion formed                           atom  deprotonation enthalpy (kJ/mol)
CC(=O)Oc1nc2ccc(C(C)C)cc2[n-]1       N     1391
[CH2-]C(=O)Oc1nc2ccc(C(C)C)cc2[nH]1  C     1453

COC(=O)C1CCC(N(C)C)C1:

ion formed                atom  deprotonation enthalpy (kJ/mol)
COC(=O)[C-]1CCC(N(C)C)C1  C     1548

CC(C)c1ccccc1N:

ion formed          atom  deprotonation enthalpy (kJ/mol)
CC(C)c1ccccc1[NH-]  N     1525

FC(F)(F)CS:

ion formed     atom  deprotonation enthalpy (kJ/mol)
FC(F)(F)C[S-]  S     1434